**Heats of reaction (calculated, gas phase, 298.15 K, from a machine-learned potential, ±3 kJ/mol)**

reaction	type	reaction enthalpy (kJ/mol)
CC(=O)C(=C=O)CO + CO -> COC(C)(O)C(=C=O)CO	addition of methanol to the carbonyl group	-5
CC(=O)CC(=C=O)Cc1ccccc1 + C#N -> CC(O)(C#N)CC(=C=O)Cc1ccccc1	addition of hydrogen cyanide to the carbonyl group	-45
CC(=O)CC(F)=C=O + ClCl -> O=C=C(F)CC(=O)CCl + Cl	chlorination of a saturated carbon	-100
CC(=O)CCC=C=O + C -> CC + O=C=CCCC=O	exchange of groups with methane	43
CC(=O)NC(C)=C=O + C -> CC + CC(=O)NC=C=O	exchange of groups with methane	18
CC(=O)NCC(=C=O)S(C)(=O)=O + ClCl -> CC(=O)NCC(=C=O)S(=O)(=O)CCl + Cl	chlorination of a saturated carbon	-103
CC(=O)NCC(=C=O)[N+](=O)[O-] + ClCl -> O=C=C(CNC(=O)CCl)[N+](=O)[O-] + Cl	chlorination of a saturated carbon	-109
CC(=O)NCC(Cl)=C=O + C -> CC(Cl)=C=O + CNC(C)=O	exchange of groups with methane	20
CC(=O)NCC(S)=C=O + C -> CC(S)=C=O + CNC(C)=O	exchange of groups with methane	23
CC(=O)OC(=C=O)CC(N)=O + ClCl -> NC(=O)CC(=C=O)OC(=O)CCl + Cl	chlorination of a saturated carbon	-86
CC(=O)OC(=C=O)CO + C -> CC(=O)OC(C)=C=O + CO	exchange of groups with methane	30
CC(=O)OC(C)=C=O + ClCl -> CC(=C=O)OC(=O)CCl + Cl	chlorination of a saturated carbon	-94